Conformers, computed (isolated molecules, atoms numbered as in the SMILES, hydrogens last, ±0.4 kJ/mol)

C=C[C@H](CCO)N/C=C/c1ccc(N)cc1:

conformer: shape | ΔE (kJ/mol)
- 1: C1-C2-C3-C4 -115°; C2-C3-C4-C5 172°; C3-C4-C5-O6 70°; C4-C5-O6-H25 -52°; C2-C3-N7-C8 -64° | 0.0
- 2: C1-C2-C3-C4 -109°; C2-C3-C4-C5 -56°; C3-C4-C5-O6 -65°; C4-C5-O6-H25 48°; C2-C3-N7-C8 -62° | 1.1
- 3: C1-C2-C3-C4 140°; C2-C3-C4-C5 172°; C3-C4-C5-O6 -69°; C4-C5-O6-H25 167°; C2-C3-N7-C8 -128° | 5.9
- 4: C1-C2-C3-C4 121°; C2-C3-C4-C5 -46°; C3-C4-C5-O6 -51°; C4-C5-O6-H25 88°; C2-C3-N7-C8 -67°; hydrogen bond N7-H···O6 2.26 Å | 6.2
- 5: C1-C2-C3-C4 -116°; C2-C3-C4-C5 170°; C3-C4-C5-O6 -65°; C4-C5-O6-H25 169°; C2-C3-N7-C8 -70° | 6.5

COC(=O)C/C=C/CC(=O)O:

- 1: C1-O2-C3-O4 0°; O2-C3-C5-C6 171°; C3-C5-C6-C7 -127°; C6-C7-C8-C9 128°; C7-C8-C9-O10 8° | 0.0
- 2: C1-O2-C3-O4 0°; O2-C3-C5-C6 165°; C3-C5-C6-C7 -130°; C6-C7-C8-C9 -130°; C7-C8-C9-O10 -12° | 0.2
- 3: C1-O2-C3-O4 0°; O2-C3-C5-C6 -167°; C3-C5-C6-C7 127°; C6-C7-C8-C9 -118°; C7-C8-C9-O10 121° | 1.8
- 4: C1-O2-C3-O4 -1°; O2-C3-C5-C6 -54°; C3-C5-C6-C7 -120°; C6-C7-C8-C9 -130°; C7-C8-C9-O10 -12° | 2.6
- 5: C1-O2-C3-O4 0°; O2-C3-C5-C6 -50°; C3-C5-C6-C7 -118°; C6-C7-C8-C9 -129°; C7-C8-C9-O10 -10° | 2.6

Nc1ccc([C@H](Cl)CBr)cc1:

- 1: H12-N1-C2-C3 -157°; C4-C5-C6-Cl7 60°; C5-C6-C8-Br9 -65° | 0.0
- 2: H12-N1-C2-C3 157°; C4-C5-C6-Cl7 -129°; C5-C6-C8-Br9 -171° | 4.2
- 3: H12-N1-C2-C3 -26°; C4-C5-C6-Cl7 40°; C5-C6-C8-Br9 63° | 8.7
- 4: H12-N1-C2-C3 27°; C4-C5-C6-Cl7 -55°; C5-C6-C8-Br9 68° | 14.8

C#CC[C@H](C)CC(N)=O:

- 1: C2-C3-C4-C5 68°; C3-C4-C6-C7 -58°; C4-C6-C7-N8 108°; C6-C7-N8-H19 -14° | 0.0
- 2: C2-C3-C4-C5 179°; C3-C4-C6-C7 58°; C4-C6-C7-N8 -99°; C6-C7-N8-H19 12° | 1.9
- 3: C2-C3-C4-C5 63°; C3-C4-C6-C7 -169°; C4-C6-C7-N8 -142°; C6-C7-N8-H19 -174° | 4.3
- 4: C2-C3-C4-C5 -177°; C3-C4-C6-C7 -172°; C4-C6-C7-N8 -153°; C6-C7-N8-H19 -9° | 4.8
- 5: C2-C3-C4-C5 -60°; C3-C4-C6-C7 -65°; C4-C6-C7-N8 154°; C6-C7-N8-H19 171° | 6.6